**Vibrations (computed, gas phase, harmonic)**

**c1cnc2c(c1)[C@H]1CCCC[C@H]1SC2, C12H15NS**

Harmonic vibrations (cm^-1): 78, 84, 145, 174, 192, 264, 300, 309, 322, 357, 392, 457, 480, 496, 538, 571, 617, 655, 710, 739, 748, 795, 812, 829, 857, 873, 898, 921, 926, 944, 966, 997, 1017, 1059, 1071, 1083, 1101, 1110, 1128, 1161, 1185, 1206, 1209, 1222, 1238, 1249, 1281, 1287, 1304, 1315, 1327, 1337, 1364, 1371, 1388, 1393, 1395, 1458, 1475, 1484, 1487, 1490, 1494, 1506, 1617, 1634, 2984, 3015, 3017, 3031, 3036, 3038, 3039, 3077, 3082, 3085, 3089, 3124, 3166, 3174, 3207
Zero-point energy: 652.3 kJ/mol
Entropy at 298.15 K (vibrations below 60 cm^-1 counted as 60): 435.1 J/(mol K)
Rotational constants (GHz): 1.224, 0.488, 0.381

**c1cnc2c(c1)[C@H]1CCCC[C@@H]1SC2, C12H15NS**

Harmonic vibrations (cm^-1): 59, 81, 148, 164, 224, 251, 308, 331, 345, 362, 375, 432, 448, 465, 503, 530, 601, 644, 723, 757, 783, 791, 814, 840, 859, 877, 894, 911, 945, 962, 971, 997, 1014, 1064, 1080, 1085, 1111, 1124, 1126, 1152, 1180, 1204, 1222, 1231, 1240, 1252, 1270, 1287, 1301, 1314, 1318, 1333, 1365, 1375, 1379, 1391, 1394, 1458, 1470, 1486, 1491, 1492, 1496, 1507, 1615, 1633, 2992, 3004, 3020, 3023, 3026, 3029, 3039, 3079, 3082, 3087, 3094, 3126, 3174, 3191, 3210
Zero-point energy: 652.2 kJ/mol
Entropy at 298.15 K (vibrations below 60 cm^-1 counted as 60): 438.3 J/(mol K)
Rotational constants (GHz): 1.078, 0.502, 0.359

**c1cnc2c(c1)[C@H]1CCCCC[C@H]1CC2, C14H19N**

Harmonic vibrations (cm^-1): 68, 84, 122, 180, 198, 234, 262, 297, 331, 343, 366, 372, 440, 456, 498, 511, 533, 573, 596, 650, 730, 758, 769, 812, 826, 833, 845, 872, 923, 930, 958, 965, 975, 977, 996, 1039, 1048, 1057, 1078, 1091, 1099, 1130, 1141, 1155, 1173, 1199, 1204, 1226, 1236, 1248, 1256, 1272, 1290, 1295, 1307, 1323, 1330, 1351, 1370, 1377, 1381, 1388, 1391, 1400, 1403, 1411, 1475, 1484, 1487, 1490, 1491, 1492, 1497, 1502, 1510, 1619, 1634, 2993, 3010, 3012, 3013, 3015, 3019, 3023, 3027, 3030, 3060, 3062, 3069, 3071, 3072, 3076, 3096, 3161, 3171, 3204
Zero-point energy: 800.4 kJ/mol
Entropy at 298.15 K (vibrations below 60 cm^-1 counted as 60): 449.1 J/(mol K)
Rotational constants (GHz): 1.233, 0.426, 0.339

**c1cnc2c(c1)[C@H]1CCCCC[C@@H]1CC2, C14H19N**

Harmonic vibrations (cm^-1): 59, 86, 115, 161, 193, 234, 242, 292, 327, 344, 379, 404, 438, 468, 482, 510, 526, 552, 594, 645, 721, 756, 785, 805, 824, 838, 853, 874, 911, 933, 947, 962, 976, 993, 1011, 1038, 1054, 1069, 1075, 1085, 1104, 1127, 1146, 1152, 1168, 1203, 1209, 1221, 1236, 1246, 1252, 1267, 1286, 1296, 1312, 1325, 1336, 1342, 1373, 1375, 1379, 1386, 1395, 1398, 1404, 1405, 1478, 1485, 1486, 1488, 1491, 1495, 1497, 1504, 1510, 1620, 1633, 2990, 3002, 3010, 3015, 3018, 3022, 3023, 3025, 3032, 3053, 3061, 3066, 3072, 3076, 3081, 3103, 3170, 3174, 3207
Zero-point energy: 800.2 kJ/mol
Entropy at 298.15 K (vibrations below 60 cm^-1 counted as 60): 451.8 J/(mol K)
Rotational constants (GHz): 1.232, 0.422, 0.343

**c1cnc2c(c1)[C@H]1NCCCO[C@H]1C2, C11H14N2O**

Harmonic vibrations (cm^-1): 74, 99, 142, 172, 250, 284, 286, 330, 357, 398, 426, 496, 521, 542, 576, 598, 678, 694, 737, 755, 766, 802, 843, 864, 873, 883, 948, 958, 965, 993, 1020, 1033, 1061, 1068, 1074, 1109, 1139, 1150, 1166, 1199, 1217, 1244, 1256, 1258, 1271, 1288, 1297, 1322, 1324, 1351, 1377, 1381, 1388, 1411, 1432, 1459, 1468, 1484, 1487, 1499, 1508, 1511, 1625, 1643, 3014, 3023, 3032, 3036, 3043, 3052, 3079, 3089, 3100, 3129, 3168, 3176, 3206, 3561
Zero-point energy: 631.2 kJ/mol
Entropy at 298.15 K (vibrations below 60 cm^-1 counted as 60): 422.8 J/(mol K)
Rotational constants (GHz): 1.380, 0.569, 0.474

**c1cnc2c(c1)C[C@H](/N=N/c1cnnc3ccccc13)NC2, C16H14N6**

Harmonic vibrations (cm^-1): 13, 32, 48, 73, 115, 135, 152, 174, 184, 223, 247, 278, 309, 334, 390, 435, 437, 439, 471, 483, 502, 513, 532, 559, 572, 604, 608, 632, 664, 698, 738, 747, 779, 792, 803, 808, 822, 843, 879, 887, 926, 935, 943, 963, 984, 988, 1008, 1009, 1026, 1045, 1060, 1071, 1077, 1102, 1110, 1137, 1157, 1170, 1187, 1201, 1208, 1212, 1233, 1255, 1266, 1275, 1288, 1298, 1308, 1319, 1342, 1365, 1404, 1417, 1444, 1465, 1474, 1476, 1491, 1496, 1504, 1531, 1569, 1584, 1620, 1624, 1640, 1667, 2917, 2953, 3040, 3094, 3105, 3173, 3177, 3189, 3202, 3209, 3216, 3220, 3222, 3549
Zero-point energy: 742.2 kJ/mol
Entropy at 298.15 K (vibrations below 60 cm^-1 counted as 60): 544.7 J/(mol K)
Rotational constants (GHz): 0.921, 0.112, 0.101